Computed electron affinities of radicals (gas phase, 298.15 K, machine-learned potential, ±0.6 kcal/mol)

radical: anion, electron affinity (kcal/mol)
C=CN1CC[N]C1: C=CN1CC[N-]C1, 25.8
[O]c1ccc2cccc(C(=O)O)c2c1: O=C(O)c1cccc2ccc([O-])cc12, 64.1
NC[C](C(=O)NCC(F)(F)F)C(F)(F)F: NC[C-](C(=O)NCC(F)(F)F)C(F)(F)F, 64.5
[O]C(=O)c1cccc2ccc(O)cc12: O=C([O-])c1cccc2ccc(O)cc12, 85.6
NCC(C(=O)[N]CC(F)(F)F)C(F)(F)F: NCC(C(=O)[N-]CC(F)(F)F)C(F)(F)F, 88.0